**Geometry (computed, isolated molecules, Å, at the energy minimum)**

15
C5H7FOS
C -1.757 -0.561 1.168
C 1.741 -0.079 -1.257
H -2.102 1.510 1.091
H -2.096 -1.533 1.502
H 3.974 -0.106 -1.967
H 1.615 -1.130 -1.043
H 1.196 1.922 -0.839
H -3.367 0.499 1.991
F 0.431 -1.372 1.072
C -2.447 0.544 1.429
C 1.025 0.872 -0.654
C -0.485 -0.588 0.389
S 2.864 0.386 -2.532
H -0.604 -1.056 -0.592
O 0.012 0.693 0.242
SMILES: C=C[C@H](F)O/C=C/S

8
C2H4O2
O -1.374 0.407 -0.480
H 0.526 0.803 -1.176
H 0.160 1.450 0.420
O -0.030 -1.603 0.640
H 1.692 -0.557 0.613
H -1.578 -0.482 -0.164
C -0.011 0.595 -0.243
C 0.615 -0.613 0.389
SMILES: O=CCO

21
C5H11N3O2
N 1.197 -0.713 0.225
N 1.399 -3.138 -0.113
C 1.886 -1.818 -0.428
H 0.434 -3.215 -0.404
H -2.936 1.650 -0.862
H 2.935 -1.744 -0.154
H 1.438 -3.309 0.883
C -0.072 -0.417 -0.090
H -1.773 0.817 -1.868
H 1.583 -0.212 1.012
H -0.296 1.081 2.691
N 0.179 1.171 1.806
H -1.945 2.604 -1.992
O -0.316 2.961 -0.099
O -0.719 -1.010 -0.943
H -1.647 0.395 1.045
H 1.795 -1.678 -1.502
C -0.673 0.755 0.707
C -0.929 1.928 -0.254
C -1.955 1.744 -1.330
H 0.416 2.148 1.670
SMILES: CC(=O)[C@H](N)C(=O)NCN